Bonds broken and formed (computed, gas phase, 298.15 K, bond dissociation enthalpies in kJ/mol, ±1.8 kJ/mol):

O=C1CC1S + chloromethane, CCl -> CSC1CC1=O + hydrogen chloride, Cl; broken S-H in O=C1CC1S 343, C-Cl in chloromethane, CCl 350; formed S-C in CSC1CC1=O 291, H-Cl in hydrogen chloride, Cl 431; ΔH 693 - 722 = -29 kJ/mol

NCCCS + hydrogen, [H][H] -> ethylamine, CCN + methanethiol, CS; broken C-C in NCCCS 352, H-H in hydrogen, [H][H] 435; formed C-H in ethylamine, CCN 426, C-H in methanethiol, CS 397; ΔH 787 - 823 = -36 kJ/mol